Calculated conformers (isolated molecules, atoms numbered as in the SMILES, hydrogens last, from a machine-learned potential, ±0.004 eV):

**COC(=O)C[C@H](C=O)c1ccco1**

conformer: shape | ΔE (eV)
- 1: C1-O2-C3-O4 1°; O2-C3-C5-C6 -159°; C3-C5-C6-C7 -162°; C5-C6-C7-O8 9°; C5-C6-C9-C10 -106° | 0.000
- 2: C1-O2-C3-O4 1°; O2-C3-C5-C6 164°; C3-C5-C6-C7 -67°; C5-C6-C7-O8 -9°; C5-C6-C9-C10 91° | 0.001
- 3: C1-O2-C3-O4 -1°; O2-C3-C5-C6 171°; C3-C5-C6-C7 61°; C5-C6-C7-O8 39°; C5-C6-C9-C10 80° | 0.036
- 4: C1-O2-C3-O4 -3°; O2-C3-C5-C6 -28°; C3-C5-C6-C7 -60°; C5-C6-C7-O8 3°; C5-C6-C9-C10 -121° | 0.049

**COC(=O)C[C@H](F)C=O**

- 1: C1-O2-C3-O4 1°; O2-C3-C5-C6 -163°; C3-C5-C6-F7 65°; C5-C6-C8-O9 -60° | 0.000
- 2: C1-O2-C3-O4 -1°; O2-C3-C5-C6 156°; C3-C5-C6-F7 -74°; C5-C6-C8-O9 -42° | 0.030
- 3: C1-O2-C3-O4 -1°; O2-C3-C5-C6 -151°; C3-C5-C6-F7 -168°; C5-C6-C8-O9 -22° | 0.046
- 4: C1-O2-C3-O4 1°; O2-C3-C5-C6 38°; C3-C5-C6-F7 54°; C5-C6-C8-O9 -59° | 0.053

16
COC(=O)C[C@H](F)C=O conformer 1, 0.000 eV
C 2.84 -0.42 -0.19
O 1.58 -0.39 -0.87
C 0.54 -0.07 -0.10
O 0.62 0.20 1.07
C -0.76 -0.12 -0.87
C -1.85 0.63 -0.14
F -1.53 1.97 -0.06
C -2.07 0.08 1.26
O -2.39 -1.06 1.44
H 3.57 -0.69 -0.94
H 2.81 -1.16 0.61
H 3.06 0.56 0.23
H -0.62 0.29 -1.87
H -1.05 -1.16 -0.97
H -2.79 0.54 -0.68
H -1.95 0.81 2.08

16
COC(=O)C[C@H](F)C=O conformer 2, 0.030 eV
C -3.04 0.54 0.09
O -1.68 0.86 -0.22
C -0.81 -0.13 0.02
O -1.11 -1.20 0.49
C 0.59 0.27 -0.39
C 1.63 -0.51 0.36
F 1.71 -0.05 1.67
C 3.01 -0.37 -0.25
O 3.20 -0.41 -1.44
H -3.14 0.31 1.15
H -3.37 -0.32 -0.49
H -3.61 1.42 -0.16
H 0.70 0.06 -1.45
H 0.73 1.34 -0.25
H 1.36 -1.56 0.40
H 3.83 -0.25 0.47

16
COC(=O)C[C@H](F)C=O conformer 3, 0.046 eV
C -1.41 1.66 -1.82
O -0.43 1.49 -0.79
C -0.60 0.40 -0.05
O -1.50 -0.39 -0.20
C 0.44 0.29 1.03
C 0.71 -1.16 1.36
F 1.46 -1.25 2.53
C 1.50 -1.86 0.27
O 1.53 -1.46 -0.87
H -1.36 0.83 -2.52
H -2.41 1.72 -1.40
H -1.15 2.59 -2.31
H 0.05 0.78 1.92
H 1.35 0.80 0.73
H -0.22 -1.69 1.52
H 2.04 -2.76 0.59

16
COC(=O)C[C@H](F)C=O conformer 4, 0.053 eV
C -1.70 -1.66 0.54
O -0.81 -0.57 0.27
C -0.29 -0.56 -0.97
O -0.55 -1.37 -1.81
C 0.63 0.62 -1.17
C 1.46 0.96 0.04
F 2.16 -0.17 0.47
C 0.65 1.49 1.21
O -0.02 2.49 1.10
H -1.17 -2.61 0.45
H -2.53 -1.65 -0.17
H -2.05 -1.51 1.55
H 1.26 0.40 -2.02
H 0.02 1.49 -1.41
H 2.20 1.72 -0.22
H 0.74 0.92 2.15